Geometry and vibrations, calculated (gas phase, Å, at the energy minimum)

C#C[C@H]1CC[C@@H]1SC, C7H10S:

Frequencies (harmonic, cm-1): 55, 85, 144, 157, 188, 204, 307, 348, 464, 508, 565, 644, 646, 731, 750, 799, 918, 941, 962, 978, 988, 1005, 1065, 1100, 1107, 1211, 1222, 1249, 1259, 1267, 1301, 1358, 1370, 1476, 1489, 1490, 1507, 2168, 3045, 3061, 3070, 3075, 3081, 3134, 3136, 3148, 3148, 3462
Zero-point energy: 93.5 kcal/mol
Entropy at 298.15 K (vibrations below 60 cm^-1 counted as 60): 395.6 J/(mol K)
Rotational constants (GHz): 2.162, 1.451, 0.921

18
C7H10S
C 1.59 -0.94 -2.24
C 0.65 -0.52 -1.60
C -0.47 -0.05 -0.81
C -1.69 -0.99 -0.62
C -1.80 -0.47 0.84
C -0.33 -0.03 0.74
S 0.10 1.49 1.58
C 1.85 1.56 1.16
H 2.41 -1.30 -2.80
H -0.80 0.93 -1.15
H -1.39 -2.03 -0.65
H -2.54 -0.83 -1.28
H -2.06 -1.18 1.62
H -2.46 0.40 0.90
H 0.34 -0.83 1.06
H 2.37 0.70 1.56
H 1.99 1.61 0.08
H 2.25 2.47 1.61

C#C[C@H]1CC[C@H]1[SiH3], C6H10Si:

Frequencies (harmonic, cm-1): 97, 121, 168, 197, 217, 275, 492, 502, 546, 620, 643, 648, 668, 737, 767, 902, 940, 948, 960, 961, 968, 999, 1025, 1071, 1092, 1186, 1218, 1242, 1262, 1272, 1294, 1357, 1492, 1510, 2167, 2240, 2249, 2262, 3057, 3061, 3072, 3081, 3110, 3143, 3463
Zero-point energy: 84.8 kcal/mol
Entropy at 298.15 K (vibrations below 60 cm^-1 counted as 60): 368.8 J/(mol K)
Rotational constants (GHz): 2.668, 2.054, 1.325

17
C6H10Si
C 0.52 -0.01 2.90
C -0.11 -0.17 1.88
C -0.83 -0.33 0.63
C -1.28 0.94 -0.13
C -0.93 0.23 -1.45
C -0.04 -0.76 -0.65
Si 1.78 -0.29 -0.68
H 1.07 0.12 3.80
H -1.68 -1.00 0.77
H -0.61 1.77 0.07
H -2.31 1.26 0.02
H -1.79 -0.27 -1.89
H -0.45 0.83 -2.23
H -0.14 -1.81 -0.92
H 2.28 -0.50 -2.05
H 1.95 1.13 -0.33
H 2.57 -1.12 0.25

C#C[C@H]1CC[C@@H]1[SiH3], C6H10Si:

Frequencies (harmonic, cm-1): 88, 109, 144, 170, 210, 293, 449, 504, 524, 618, 637, 642, 647, 749, 802, 914, 937, 945, 959, 963, 974, 987, 1054, 1080, 1100, 1200, 1223, 1250, 1261, 1269, 1299, 1366, 1489, 1507, 2169, 2237, 2244, 2252, 3046, 3056, 3065, 3072, 3124, 3138, 3465
Zero-point energy: 84.7 kcal/mol
Entropy at 298.15 K (vibrations below 60 cm^-1 counted as 60): 374.6 J/(mol K)
Rotational constants (GHz): 2.981, 1.590, 1.115

17
C6H10Si
C -2.76 -1.57 0.28
C -1.75 -0.93 0.46
C -0.53 -0.18 0.66
C 0.68 -0.88 1.32
C 1.60 -0.12 0.34
C 0.38 0.10 -0.59
Si 0.18 1.72 -1.49
H -3.64 -2.14 0.12
H -0.74 0.76 1.18
H 0.82 -0.74 2.38
H 0.67 -1.95 1.08
H 2.46 -0.65 -0.07
H 1.95 0.82 0.78
H 0.29 -0.75 -1.27
H -1.13 1.79 -2.16
H 1.25 1.88 -2.50
H 0.28 2.82 -0.51

C#C[C@H]1CC[C@H]1[Si](C)(C)C, C9H16Si:

Frequencies (harmonic, cm-1): 63, 99, 121, 138, 143, 147, 164, 192, 194, 204, 214, 226, 302, 316, 501, 528, 573, 634, 643, 650, 661, 679, 700, 703, 764, 768, 770, 860, 865, 872, 902, 952, 964, 1000, 1014, 1068, 1095, 1185, 1218, 1242, 1260, 1272, 1284, 1286, 1292, 1294, 1358, 1458, 1462, 1463, 1469, 1472, 1479, 1493, 1510, 2163, 3025, 3025, 3028, 3037, 3054, 3058, 3078, 3103, 3103, 3106, 3108, 3109, 3119, 3125, 3139, 3462
Zero-point energy: 138.7 kcal/mol
Entropy at 298.15 K (vibrations below 60 cm^-1 counted as 60): 470.5 J/(mol K)
Rotational constants (GHz): 1.423, 0.993, 0.751

26
C9H16Si
C 1.48 -2.70 1.19
C 0.73 -2.30 0.32
C -0.19 -1.83 -0.69
C -1.69 -1.70 -0.32
C -1.76 -0.43 -1.19
C -0.21 -0.32 -1.11
Si 0.40 0.98 0.10
C 2.27 0.92 0.21
C -0.12 2.64 -0.60
C -0.37 0.76 1.79
H 2.14 -3.05 1.94
H -0.08 -2.45 -1.58
H -1.80 -1.47 0.74
H -2.33 -2.54 -0.58
H -2.10 -0.66 -2.20
H -2.35 0.40 -0.80
H 0.28 -0.13 -2.07
H 2.64 1.72 0.85
H 2.60 -0.03 0.63
H 2.72 1.05 -0.77
H 0.21 3.45 0.04
H 0.31 2.80 -1.59
H -1.20 2.71 -0.69
H -0.09 -0.19 2.23
H -0.03 1.56 2.46
H -1.46 0.81 1.74

C#C[C@H]1CC[C@@H]1[Si](C)(C)C, C9H16Si:

Frequencies (harmonic, cm-1): 24, 63, 104, 132, 142, 151, 161, 165, 184, 200, 210, 234, 292, 342, 459, 507, 540, 627, 639, 642, 675, 692, 701, 707, 754, 768, 799, 858, 863, 868, 918, 942, 970, 977, 1050, 1077, 1098, 1198, 1222, 1249, 1258, 1268, 1287, 1288, 1294, 1297, 1364, 1458, 1459, 1460, 1470, 1472, 1477, 1488, 1507, 2166, 3026, 3026, 3026, 3034, 3050, 3054, 3068, 3107, 3108, 3109, 3110, 3110, 3112, 3118, 3133, 3464
Zero-point energy: 138.5 kcal/mol
Entropy at 298.15 K (vibrations below 60 cm^-1 counted as 60): 479.5 J/(mol K)
Rotational constants (GHz): 1.517, 0.804, 0.647

26
C9H16Si
C 1.36 3.04 1.81
C 0.53 2.22 1.53
C -0.48 1.24 1.15
C -1.91 1.73 0.81
C -1.96 0.66 -0.30
C -0.41 0.62 -0.28
Si 0.51 -0.99 -0.56
C 2.34 -0.71 -0.29
C 0.18 -1.57 -2.31
C -0.11 -2.27 0.65
H 2.09 3.77 2.06
H -0.53 0.45 1.90
H -2.65 1.69 1.61
H -1.87 2.73 0.40
H -2.44 0.94 -1.24
H -2.40 -0.27 0.06
H -0.03 1.39 -0.96
H 2.90 -1.63 -0.45
H 2.73 0.04 -0.98
H 2.54 -0.36 0.72
H 0.68 -2.52 -2.51
H 0.54 -0.84 -3.04
H -0.89 -1.71 -2.48
H -1.18 -2.44 0.54
H 0.39 -3.23 0.48
H 0.08 -1.98 1.68